A relaxed molecule, calculated positions (Å). Atoms in the order of the SMILES, hydrogens last

Nc1cccnc1-c1cccs1:

atom x y z
N1 1.142 -0.386 -1.748
C2 0.296 -1.054 -0.863
C3 -0.016 -2.397 -1.068
C4 -0.859 -3.051 -0.187
C5 -1.362 -2.343 0.897
N6 -1.089 -1.058 1.103
C7 -0.300 -0.406 0.238
C8 -0.070 1.008 0.546
C9 0.267 2.067 -0.268
C10 0.362 3.294 0.437
C11 0.100 3.147 1.769
S12 -0.281 1.531 2.174
H13 1.670 0.360 -1.321
H14 1.744 -1.009 -2.263
H15 0.418 -2.920 -1.910
H16 -1.111 -4.092 -0.329
H17 -2.003 -2.818 1.626
H18 0.384 1.980 -1.337
H19 0.604 4.239 -0.026
H20 0.103 3.908 2.531